Conformers, computed (isolated molecules, atoms numbered as in the SMILES, hydrogens last, ±0.4 kJ/mol):

O/N=C\[C@@H]1CCO[C@@H](OC(F)(F)F)N1:

conformer: shape | ΔE (kJ/mol)
1: H15-O1-N2-C3 -177°; N2-C3-C4-C5 -75°; O7-C8-O9-C10 -61°; C8-O9-C10-F11 79°; C3 on C4 equatorial; O9 on C8 axial | 0.00
2: H15-O1-N2-C3 -177°; N2-C3-C4-C5 -75°; O7-C8-O9-C10 -86°; C8-O9-C10-F11 180°; C3 on C4 equatorial; O9 on C8 axial | 1.94
3: H15-O1-N2-C3 179°; N2-C3-C4-C5 70°; O7-C8-O9-C10 -86°; C8-O9-C10-F11 179°; C3 on C4 equatorial; O9 on C8 axial; hydrogen bond N14-H···O1 2.12 Å | 3.87
4: H15-O1-N2-C3 178°; N2-C3-C4-C5 -174°; O7-C8-O9-C10 -90°; C8-O9-C10-F11 57° | 11.61
5: H15-O1-N2-C3 178°; N2-C3-C4-C5 -173°; O7-C8-O9-C10 -64°; C8-O9-C10-F11 -164° | 13.15

O/N=C\[C@@H]1CCO[C@H](OC(F)(F)F)N1:

1: H15-O1-N2-C3 -177°; N2-C3-C4-C5 -76°; O7-C8-O9-C10 97°; C8-O9-C10-F11 -57°; C3 on C4 equatorial; O9 on C8 equatorial | 0.00
2: H15-O1-N2-C3 -178°; N2-C3-C4-C5 -82°; O7-C8-O9-C10 99°; C8-O9-C10-F11 -55°; C3 on C4 equatorial; O9 on C8 equatorial | 2.57
3: H15-O1-N2-C3 178°; N2-C3-C4-C5 70°; O7-C8-O9-C10 99°; C8-O9-C10-F11 -55°; C3 on C4 equatorial; O9 on C8 equatorial; hydrogen bond N14-H···O1 2.14 Å | 4.75
4: H15-O1-N2-C3 -177°; N2-C3-C4-C5 -75°; O7-C8-O9-C10 -45°; C8-O9-C10-F11 -162°; C3 on C4 equatorial; O9 on C8 equatorial | 8.37
5: H15-O1-N2-C3 179°; N2-C3-C4-C5 67°; O7-C8-O9-C10 90°; C8-O9-C10-F11 -179°; hydrogen bond N14-H···O1 2.17 Å | 9.97

O/N=C/[C@@H]1CCOC1:

1: H9-O1-N2-C3 180°; N2-C3-C4-C5 -122° | 0.00
2: H9-O1-N2-C3 180°; N2-C3-C4-C5 -7° | 2.37
3: H9-O1-N2-C3 179°; N2-C3-C4-C5 -1° | 3.79
4: H9-O1-N2-C3 -180°; N2-C3-C4-C5 119° | 4.10

O/N=C/[C@@H]1CCO[C@H]2O[C@]21Cl:

1: H12-O1-N2-C3 180°; N2-C3-C4-C5 -5° | 0.00
2: H12-O1-N2-C3 179°; N2-C3-C4-C5 -110° | 1.84
3: H12-O1-N2-C3 178°; N2-C3-C4-C5 -107° | 2.29
4: H12-O1-N2-C3 -179°; N2-C3-C4-C5 5° | 3.45
5: H12-O1-N2-C3 -177°; N2-C3-C4-C5 90° | 4.23

O/N=C\[C@@H]1CCO[C@@H]2O[C@@]21Cl:

1: H12-O1-N2-C3 -178°; N2-C3-C4-C5 -80° | 0.00
2: H12-O1-N2-C3 -177°; N2-C3-C4-C5 -76° | 1.33
3: H12-O1-N2-C3 179°; N2-C3-C4-C5 15° | 19.31

O/N=C/[C@@H]1CCO[C@H]2O[C@@H]3N[C@@H]3[C@@H]21:

1: H14-O1-N2-C3 -179°; N2-C3-C4-C5 -8°; C3 on C4 axial; O9 on C8 equatorial; C12 on C13 equatorial | 0.00
2: H14-O1-N2-C3 179°; N2-C3-C4-C5 0°; C3 on C4 axial; O9 on C8 equatorial; C12 on C13 equatorial | 5.33
3: H14-O1-N2-C3 -177°; N2-C3-C4-C5 119°; C3 on C4 axial; O9 on C8 equatorial; C12 on C13 equatorial | 5.52
4: H14-O1-N2-C3 179°; N2-C3-C4-C5 -127°; C3 on C4 axial; O9 on C8 equatorial; C12 on C13 equatorial | 11.82
5: H14-O1-N2-C3 -180°; N2-C3-C4-C5 -117° | 15.32